Calculated effects of one substituent (gas phase, 298.15 K, ±0.02 eV):

**Bond dissociation enthalpy**

substituent: molecule; product; bond dissociation enthalpy (eV)
H: CC(=O)CC#N; CC(=O)[CH]C#N + [H]; 3.866
benzyl: N#CCC(=O)CCc1ccccc1; N#C[CH]C(=O)CCc1ccccc1 + [H]; 3.871
methylthio: CSCC(=O)CC#N; CSCC(=O)[CH]C#N + [H]; 3.871
isopropyl: CC(C)CC(=O)CC#N; CC(C)CC(=O)[CH]C#N + [H]; 3.881
cyclopropyl: N#CCC(=O)CC1CC1; N#C[CH]C(=O)CC1CC1 + [H]; 3.881
trifluoromethyl: N#CCC(=O)CC(F)(F)F; N#C[CH]C(=O)CC(F)(F)F + [H]; 3.882
nitrooxy: N#CCC(=O)CO[N+](=O)[O-]; N#C[CH]C(=O)CO[N+](=O)[O-] + [H]; 3.891
nitro: N#CCC(=O)C[N+](=O)[O-]; N#C[CH]C(=O)C[N+](=O)[O-] + [H]; 3.893
mercapto: N#CCC(=O)CS; N#C[CH]C(=O)CS + [H]; 3.901
formyl: N#CCC(=O)CC=O; N#C[CH]C(=O)CC=O + [H]; 3.914
azidocarbonyl: N#CCC(=O)CC(=O)N=[N+]=[N-]; N#C[CH]C(=O)CC(=O)N=[N+]=[N-] + [H]; 3.916
carbamoyl: N#CCC(=O)CC(N)=O; N#C[CH]C(=O)CC(N)=O + [H]; 3.939

substituent: molecule; product; bond dissociation enthalpy (eV)
cyclopropyl: NC(F)C(=O)NCC1CC1; [NH]C(F)C(=O)NCC1CC1 + [H]; 4.405
vinyl: C=CCNC(=O)C(N)F; C=CCNC(=O)C([NH])F + [H]; 4.407
benzyl: NC(F)C(=O)NCCc1ccccc1; [NH]C(F)C(=O)NCCc1ccccc1 + [H]; 4.416
H: CNC(=O)C(N)F; CNC(=O)C([NH])F + [H]; 4.417
2-oxopropyl: CC(=O)CCNC(=O)C(N)F; CC(=O)CCNC(=O)C([NH])F + [H]; 4.417
acetyl: CC(=O)CNC(=O)C(N)F; CC(=O)CNC(=O)C([NH])F + [H]; 4.417
ethynyl: C#CCNC(=O)C(N)F; C#CCNC(=O)C([NH])F + [H]; 4.424
chloro: NC(F)C(=O)NCCl; [NH]C(F)C(=O)NCCl + [H]; 4.434
trifluoromethyl: NC(F)C(=O)NCC(F)(F)F; [NH]C(F)C(=O)NCC(F)(F)F + [H]; 4.436
nitro: NC(F)C(=O)NC[N+](=O)[O-]; [NH]C(F)C(=O)NC[N+](=O)[O-] + [H]; 4.455
carbamoyl: NC(=O)CNC(=O)C(N)F; [NH]C(F)C(=O)NCC(N)=O + [H]; 4.455
methoxycarbonyl: COC(=O)CNC(=O)C(N)F; COC(=O)CNC(=O)C([NH])F + [H]; 4.457

**Deprotonation enthalpy**

substituent: molecule; product; deprotonation enthalpy (eV)
formyl: CSc1cc(C=O)[nH]n1; CSc1cc(C=O)[n-]n1; 14.545
acetyl: CSc1cc(C(C)=O)[nH]n1; CSc1cc(C(C)=O)[n-]n1; 14.630
methoxycarbonyl: COC(=O)c1cc(SC)n[nH]1; COC(=O)c1cc(SC)n[n-]1; 14.759
phenyl: CSc1cc(-c2ccccc2)[nH]n1; CSc1cc(-c2ccccc2)[n-]n1; 14.806
acetoxy: CSc1cc(OC(C)=O)[nH]n1; CSc1cc(OC(C)=O)[n-]n1; 14.838
mercapto: CSc1cc(S)[nH]n1; CSc1cc(S)[n-]n1; 14.870
vinyl: C=Cc1cc(SC)n[nH]1; C=Cc1cc(SC)n[n-]1; 14.902
methoxy: COc1cc(SC)n[nH]1; COc1cc(SC)n[n-]1; 15.015
tert-butyl: CSc1cc(C(C)(C)C)[nH]n1; CSc1cc(C(C)(C)C)[n-]n1; 15.046
dimethylamino: CSc1cc(N(C)C)[nH]n1; CSc1cc(N(C)C)[n-]n1; 15.051
isopropyl: CSc1cc(C(C)C)[nH]n1; CSc1cc(C(C)C)[n-]n1; 15.087
methyl: CSc1cc(C)[nH]n1; CSc1cc(C)[n-]n1; 15.179